**Calculated bonds broken and formed (isolated molecules, 298.15 K, bond dissociation enthalpies in kJ/mol, machine-learned potential, ±3 kJ/mol)**

CCc1ccc2cccc(C(F)(F)F)c2c1 + N -> CCc1ccc2cccc(N)c2c1 + FC(F)F: ΔH 28.4 kJ/mol
  broken: C-C in CCc1ccc2cccc(C(F)(F)F)c2c1 460.3, N-H in N 448.6
  formed: C-N in CCc1ccc2cccc(N)c2c1 434.4, C-H in FC(F)F 446.1

CCc1ccc2cccc(C(N)=O)c2c1 + OO -> O + NC(=O)c1cccc2ccc(CCO)cc12: ΔH -261.2 kJ/mol
  broken: H-C in CCc1ccc2cccc(C(N)=O)c2c1 425.2, O-O in OO 209.5
  formed: H-O in O 496.4, C-O in NC(=O)c1cccc2ccc(CCO)cc12 399.5

CCc1ccc2cccc(C3CC3)c2c1 + ClCl -> Cl + CCc1ccc2cccc(C3CC3Cl)c2c1: ΔH -122.4 kJ/mol
  broken: H-C in CCc1ccc2cccc(C3CC3)c2c1 454.9, Cl-Cl in ClCl 242.0
  formed: H-Cl in Cl 431.1, C-Cl in CCc1ccc2cccc(C3CC3Cl)c2c1 388.2

CCc1ccc2cccc(Cl)c2c1 + ClCl -> Cl + ClCCc1ccc2cccc(Cl)c2c1: ΔH -119.5 kJ/mol
  broken: H-C in CCc1ccc2cccc(Cl)c2c1 425.1, Cl-Cl in ClCl 242.0
  formed: H-Cl in Cl 431.1, C-Cl in ClCCc1ccc2cccc(Cl)c2c1 355.5

CCc1ccc2cccc(N(C)C)c2c1 + OO -> CN(C)c1cccc2ccc(CCO)cc12 + O: ΔH -260.7 kJ/mol
  broken: C-H in CCc1ccc2cccc(N(C)C)c2c1 424.8, O-O in OO 209.5
  formed: C-O in CN(C)c1cccc2ccc(CCO)cc12 398.6, H-O in O 496.4